Bond dissociation enthalpy by substituent (calculated, isolated molecules, 298.15 K, from a machine-learned potential, ±2 kJ/mol):

substituent: molecule, product, bond dissociation enthalpy (kJ/mol)
H: CN(C)C(=O)CCN, [CH3] + C[N]C(=O)CCN, 372
ethyl: CCCN(C)C(=O)CCN, CCC[N]C(=O)CCN + [CH3], 373
ethynyl: C#CCN(C)C(=O)CCN, C#CC[N]C(=O)CCN + [CH3], 378
phenyl: CN(Cc1ccccc1)C(=O)CCN, [CH3] + NCCC(=O)[N]Cc1ccccc1, 378
hydroxy: CN(CO)C(=O)CCN, [CH3] + NCCC(=O)[N]CO, 378